**Conformers (computed, isolated molecules, atoms numbered as in the SMILES, hydrogens last, ±0.4 kJ/mol)**

**CO/C=C\C=C/N(C)C**

conformer	shape	energy above the lowest (kJ/mol)
1	C1-O2-C3-C4 -177°; C3-C4-C5-C6 -176°; C5-C6-N7-C8 -6°	0.00
2	C1-O2-C3-C4 1°; C3-C4-C5-C6 167°; C5-C6-N7-C8 165°	10.82

**CO/C=C/C=C/NC(C)=O**

conformer	shape	energy above the lowest (kJ/mol)
1	C1-O2-C3-C4 0°; C3-C4-C5-C6 180°; C5-C6-N7-C8 -179°; C6-N7-C8-C9 178°	0.00
2	C1-O2-C3-C4 0°; C3-C4-C5-C6 180°; C5-C6-N7-C8 180°; C6-N7-C8-C9 0°	6.32
3	C1-O2-C3-C4 0°; C3-C4-C5-C6 -179°; C5-C6-N7-C8 0°; C6-N7-C8-C9 179°	7.60
4	C1-O2-C3-C4 -168°; C3-C4-C5-C6 -179°; C5-C6-N7-C8 -179°; C6-N7-C8-C9 177°	8.68
5	C1-O2-C3-C4 -1°; C3-C4-C5-C6 -38°; C5-C6-N7-C8 177°; C6-N7-C8-C9 178°	11.59

**CO/C=C/C=C\NC(C)=O**

conformer	shape	energy above the lowest (kJ/mol)
1	C1-O2-C3-C4 0°; C3-C4-C5-C6 180°; C5-C6-N7-C8 180°; C6-N7-C8-C9 -178°	0.00
2	C1-O2-C3-C4 0°; C3-C4-C5-C6 180°; C5-C6-N7-C8 180°; C6-N7-C8-C9 1°	4.02
3	C1-O2-C3-C4 -173°; C3-C4-C5-C6 -180°; C5-C6-N7-C8 178°; C6-N7-C8-C9 -178°	6.42
4	C1-O2-C3-C4 0°; C3-C4-C5-C6 49°; C5-C6-N7-C8 178°; C6-N7-C8-C9 -175°	6.71
5	C1-O2-C3-C4 171°; C3-C4-C5-C6 179°; C5-C6-N7-C8 -178°; C6-N7-C8-C9 0°	12.07

**CO/C=C/C=C/OC(C)=O**

conformer	shape	energy above the lowest (kJ/mol)
1	C1-O2-C3-C4 0°; C3-C4-C5-C6 -180°; C5-C6-O7-C8 180°; C6-O7-C8-C9 -180°	0.00
2	C1-O2-C3-C4 179°; C3-C4-C5-C6 180°; C5-C6-O7-C8 -179°; C6-O7-C8-C9 180°	8.31
3	C1-O2-C3-C4 -1°; C3-C4-C5-C6 -39°; C5-C6-O7-C8 -179°; C6-O7-C8-C9 -179°	11.37
4	C1-O2-C3-C4 0°; C3-C4-C5-C6 180°; C5-C6-O7-C8 0°; C6-O7-C8-C9 -180°	13.94

**CO/C=C\C=C/OC(C)=O**

conformer	shape	energy above the lowest (kJ/mol)
1	C1-O2-C3-C4 -172°; C3-C4-C5-C6 -179°; C5-C6-O7-C8 -179°; C6-O7-C8-C9 -180°	0.00
2	C1-O2-C3-C4 0°; C3-C4-C5-C6 -180°; C5-C6-O7-C8 179°; C6-O7-C8-C9 180°	12.31
3	C1-O2-C3-C4 175°; C3-C4-C5-C6 43°; C5-C6-O7-C8 -169°; C6-O7-C8-C9 -179°	17.72
4	C1-O2-C3-C4 169°; C3-C4-C5-C6 -43°; C5-C6-O7-C8 165°; C6-O7-C8-C9 179°	18.07

**CO/C=C/C=C/[SiH3]**

conformer	shape	energy above the lowest (kJ/mol)
1	C1-O2-C3-C4 0°; C3-C4-C5-C6 180°	0.00
2	C1-O2-C3-C4 174°; C3-C4-C5-C6 180°	8.38
3	C1-O2-C3-C4 2°; C3-C4-C5-C6 33°	13.49
4	C1-O2-C3-C4 -165°; C3-C4-C5-C6 32°	21.58